## Conformers, calculated (isolated molecules, atoms numbered as in the SMILES, hydrogens last, from a machine-learned potential, ±0.4 kJ/mol)

### O=C(O[C@@H]1c2c[nH]cc2CNCC[C@@H]1CO)c1cnsn1

{"conformer": "1", "shape": "O1-C2-O3-C4 -4°; C2-O3-C4-C5 -132°; C13-C14-C15-O16 175°; C14-C15-O16-H36 84°; O1-C2-C17-C18 179°; hydrogen bond O16-H···O1 1.98 Å", "relative_energy_kj_per_mol": 0.0}
{"conformer": "2", "shape": "O1-C2-O3-C4 -1°; C2-O3-C4-C5 -134°; C13-C14-C15-O16 177°; C14-C15-O16-H36 86°; O1-C2-C17-C18 0°; hydrogen bond O16-H···O1 2.05 Å", "relative_energy_kj_per_mol": 1.9}
{"conformer": "3", "shape": "O1-C2-O3-C4 -3°; C2-O3-C4-C5 -133°; C13-C14-C15-O16 176°; C14-C15-O16-H36 87°; O1-C2-C17-C18 171°; hydrogen bond O16-H···O1 2.04 Å", "relative_energy_kj_per_mol": 7.9}
{"conformer": "4", "shape": "O1-C2-O3-C4 -4°; C2-O3-C4-C5 -80°; C13-C14-C15-O16 -50°; C14-C15-O16-H36 -55°; O1-C2-C17-C18 -1°", "relative_energy_kj_per_mol": 11.4}
{"conformer": "5", "shape": "O1-C2-O3-C4 8°; C2-O3-C4-C5 -162°; C13-C14-C15-O16 150°; C14-C15-O16-H36 166°; O1-C2-C17-C18 0°", "relative_energy_kj_per_mol": 12.8}

### O=C(O/C=C/C(F)(F)F)n1ncc(F)n1

{"conformer": "1", "shape": "O1-C2-O3-C4 0°; C2-O3-C4-C5 -180°; C4-C5-C6-F7 120°; O1-C2-N10-N11 0°", "relative_energy_kj_per_mol": 0.0}
{"conformer": "2", "shape": "O1-C2-O3-C4 0°; C2-O3-C4-C5 0°; C4-C5-C6-F7 121°; O1-C2-N10-N11 0°", "relative_energy_kj_per_mol": 9.6}
{"conformer": "3", "shape": "O1-C2-O3-C4 -2°; C2-O3-C4-C5 -4°; C4-C5-C6-F7 -1°; O1-C2-N10-N11 179°", "relative_energy_kj_per_mol": 9.9}

### O=C(O/C=C\C(F)(F)F)n1ncc(F)n1

{"conformer": "1", "shape": "O1-C2-O3-C4 0°; C2-O3-C4-C5 -180°; C4-C5-C6-F7 59°; O1-C2-N10-N11 -180°", "relative_energy_kj_per_mol": 0.0}
{"conformer": "2", "shape": "O1-C2-O3-C4 0°; C2-O3-C4-C5 177°; C4-C5-C6-F7 64°; O1-C2-N10-N11 -1°", "relative_energy_kj_per_mol": 0.4}
{"conformer": "3", "shape": "O1-C2-O3-C4 0°; C2-O3-C4-C5 -178°; C4-C5-C6-F7 1°; O1-C2-N10-N11 -179°", "relative_energy_kj_per_mol": 1.4}
{"conformer": "4", "shape": "O1-C2-O3-C4 1°; C2-O3-C4-C5 -178°; C4-C5-C6-F7 138°; O1-C2-N10-N11 -1°", "relative_energy_kj_per_mol": 1.6}

### O=C(O/C=C/[C@@H]1CCCCN1)c1ccno1

{"conformer": "1", "shape": "O1-C2-O3-C4 2°; C2-O3-C4-C5 -170°; C4-C5-C6-C7 110°; O1-C2-C12-C13 2°; C5 on C6 equatorial", "relative_energy_kj_per_mol": 0.0}
{"conformer": "2", "shape": "O1-C2-O3-C4 2°; C2-O3-C4-C5 -165°; C4-C5-C6-C7 110°; O1-C2-C12-C13 -177°; C5 on C6 equatorial", "relative_energy_kj_per_mol": 2.0}
{"conformer": "3", "shape": "O1-C2-O3-C4 -2°; C2-O3-C4-C5 175°; C4-C5-C6-C7 -4°; O1-C2-C12-C13 177°; C5 on C6 equatorial", "relative_energy_kj_per_mol": 7.6}
{"conformer": "4", "shape": "O1-C2-O3-C4 1°; C2-O3-C4-C5 32°; C4-C5-C6-C7 -2°; O1-C2-C12-C13 -177°; C5 on C6 equatorial", "relative_energy_kj_per_mol": 21.0}
{"conformer": "5", "shape": "O1-C2-O3-C4 -2°; C2-O3-C4-C5 172°; C4-C5-C6-C7 134°; O1-C2-C12-C13 -1°", "relative_energy_kj_per_mol": 27.2}

### O=C(O/C=C\[C@@H]1CCCCN1)c1ccno1

{"conformer": "1", "shape": "O1-C2-O3-C4 -1°; C2-O3-C4-C5 -180°; C4-C5-C6-C7 -112°; O1-C2-C12-C13 -180°; C5 on C6 axial", "relative_energy_kj_per_mol": 0.0}
{"conformer": "2", "shape": "O1-C2-O3-C4 0°; C2-O3-C4-C5 -180°; C4-C5-C6-C7 -4°; O1-C2-C12-C13 -179°; C5 on C6 equatorial", "relative_energy_kj_per_mol": 2.4}
{"conformer": "3", "shape": "O1-C2-O3-C4 0°; C2-O3-C4-C5 174°; C4-C5-C6-C7 -19°; O1-C2-C12-C13 -1°; C5 on C6 axial", "relative_energy_kj_per_mol": 3.0}
{"conformer": "4", "shape": "O1-C2-O3-C4 -14°; C2-O3-C4-C5 -100°; C4-C5-C6-C7 -175°; O1-C2-C12-C13 -4°; C5 on C6 equatorial", "relative_energy_kj_per_mol": 3.5}

### O=C(O/C=C/c1cccnc1)c1c[nH]cn1

{"conformer": "1", "shape": "O1-C2-O3-C4 0°; C2-O3-C4-C5 180°; C4-C5-C6-C7 1°; O1-C2-C12-C13 -1°", "relative_energy_kj_per_mol": 0.0}
{"conformer": "2", "shape": "O1-C2-O3-C4 0°; C2-O3-C4-C5 -178°; C4-C5-C6-C7 9°; O1-C2-C12-C13 180°", "relative_energy_kj_per_mol": 2.7}
{"conformer": "3", "shape": "O1-C2-O3-C4 0°; C2-O3-C4-C5 -180°; C4-C5-C6-C7 179°; O1-C2-C12-C13 -180°", "relative_energy_kj_per_mol": 5.6}
{"conformer": "4", "shape": "O1-C2-O3-C4 -2°; C2-O3-C4-C5 -2°; C4-C5-C6-C7 21°; O1-C2-C12-C13 -1°", "relative_energy_kj_per_mol": 15.1}